# Calculated proton affinities (gas phase, 298.15 K, from a machine-learned potential, ±0.02 eV)

## CC(=O)c1cccc(C(=O)OCC(=O)O)c1

ion formed,atom,proton affinity (eV)
CC(=O)c1cccc(C(=[OH+])OCC(=O)O)c1,O,8.826
CC(=[OH+])c1cccc(C(=O)OCC(=O)O)c1,O,8.790
CC(=O)c1cccc(C(=O)[OH+]CC(=O)O)c1,O,7.993

## C=Cc1ccncc1F

ion formed,atom,proton affinity (eV)
C=Cc1cc[nH+]cc1F,N,9.568

## O=CC=Cc1cccs1

ion formed,atom,proton affinity (eV)
[OH+]=CC=Cc1cccs1,O,9.159